Relaxed molecules, calculated positions (Å). Atoms in the order of the SMILES, hydrogens last

**C#CCCNOC(C)=O**

C1: at (0.130, 0.565, 4.003)
C2: at (0.138, -0.057, 2.970)
C3: at (0.178, -0.782, 1.703)
C4: at (1.052, -0.068, 0.679)
N5: at (1.102, -0.831, -0.564)
O6: at (-0.185, -0.679, -1.201)
C7: at (-0.208, 0.276, -2.160)
C8: at (-1.578, 0.388, -2.751)
O9: at (0.758, 0.921, -2.475)
H10: at (0.115, 1.101, 4.918)
H11: at (0.566, -1.788, 1.861)
H12: at (-0.832, -0.884, 1.307)
H13: at (0.696, 0.954, 0.521)
H14: at (2.079, -0.017, 1.040)
H15: at (1.732, -0.343, -1.199)
H16: at (-2.250, 0.823, -2.015)
H17: at (-1.537, 1.023, -3.629)
H18: at (-1.958, -0.598, -3.009)

**CCC/C(=N/C)P(C)C**

C1: at (1.512, -0.367, 3.092)
C2: at (0.375, -0.074, 2.125)
C3: at (0.887, 0.471, 0.792)
C4: at (-0.241, 0.694, -0.183)
N5: at (-0.685, 1.888, -0.284)
C6: at (-1.844, 2.168, -1.111)
P7: at (-1.012, -0.768, -1.038)
C8: at (0.256, -2.075, -0.792)
C9: at (-0.608, -0.360, -2.790)
H10: at (2.187, -1.119, 2.681)
H11: at (2.096, 0.533, 3.284)
H12: at (1.140, -0.736, 4.047)
H13: at (-0.214, -0.980, 1.960)
H14: at (-0.307, 0.661, 2.556)
H15: at (1.367, 1.436, 0.958)
H16: at (1.634, -0.212, 0.383)
H17: at (-2.484, 1.299, -1.292)
H18: at (-1.517, 2.572, -2.069)
H19: at (-2.434, 2.940, -0.618)
H20: at (-0.070, -2.950, -1.355)
H21: at (0.320, -2.362, 0.256)
H22: at (1.244, -1.783, -1.147)
H23: at (0.434, -0.062, -2.908)
H24: at (-0.791, -1.251, -3.390)
H25: at (-1.250, 0.434, -3.160)

**CC(=O)N[C@@H]1C[C@H]1/C=C\C1CC1**

C1: at (-3.835, 0.218, 0.554)
C2: at (-2.409, -0.171, 0.242)
O3: at (-1.759, 0.393, -0.617)
N4: at (-1.910, -1.198, 0.987)
C5: at (-0.619, -1.760, 0.756)
C6: at (0.256, -1.992, 1.951)
C7: at (0.583, -0.883, 0.986)
C8: at (1.763, -1.017, 0.101)
C9: at (2.185, -0.079, -0.752)
C10: at (1.531, 1.215, -0.999)
C11: at (2.388, 2.454, -1.128)
C12: at (1.734, 1.872, -2.341)
H13: at (-3.901, 1.302, 0.577)
H14: at (-4.192, -0.191, 1.498)
H15: at (-4.473, -0.142, -0.250)
H16: at (-2.526, -1.662, 1.631)
H17: at (-0.550, -2.460, -0.068)
H18: at (0.892, -2.864, 1.940)
H19: at (-0.144, -1.720, 2.916)
H20: at (0.337, 0.116, 1.312)
H21: at (2.316, -1.947, 0.167)
H22: at (3.083, -0.278, -1.329)
H23: at (0.549, 1.340, -0.568)
H24: at (1.995, 3.376, -0.726)
H25: at (3.456, 2.328, -1.020)
H26: at (0.890, 2.391, -2.766)
H27: at (2.362, 1.356, -3.053)

**FC(F)(F)O/C=C/[C@@H]1C[C@H]1Cl**

F1: at (0.116, -0.828, 3.489)
C2: at (1.168, -1.157, 2.736)
F3: at (2.228, -1.251, 3.510)
F4: at (0.908, -2.360, 2.216)
O5: at (1.423, -0.238, 1.788)
C6: at (0.400, -0.015, 0.879)
C7: at (0.598, 0.815, -0.136)
C8: at (-0.435, 1.112, -1.149)
C9: at (-1.579, 0.169, -1.430)
C10: at (-0.473, 0.318, -2.421)
Cl11: at (-0.789, 1.148, -3.931)
H12: at (-0.525, -0.537, 1.075)
H13: at (1.560, 1.304, -0.228)
H14: at (-0.666, 2.161, -1.281)
H15: at (-2.528, 0.616, -1.684)
H16: at (-1.635, -0.767, -0.895)
H17: at (0.231, -0.491, -2.540)

**COC(=O)CN[N+](=O)[O-]**

C1: at (-1.749, -1.812, 0.951)
O2: at (-0.499, -1.535, 0.299)
C3: at (-0.367, -0.281, -0.127)
O4: at (-1.193, 0.584, 0.000)
C5: at (0.958, -0.084, -0.835)
N6: at (1.262, 1.307, -1.066)
N7: at (1.428, 2.064, 0.095)
O8: at (1.764, 1.466, 1.100)
O9: at (1.273, 3.261, -0.029)
H10: at (-1.694, -2.850, 1.256)
H11: at (-1.871, -1.161, 1.812)
H12: at (-2.573, -1.654, 0.260)
H13: at (1.758, -0.550, -0.269)
H14: at (0.909, -0.566, -1.811)
H15: at (0.595, 1.810, -1.637)

**C=C(C)CC(=O)OC(=O)COC(C)=O**

C1: at (-0.044, -1.621, 1.276)
C2: at (-0.892, -2.019, 0.328)
C3: at (-0.651, -3.220, -0.537)
C4: at (-2.165, -1.259, 0.055)
C5: at (-2.167, -0.644, -1.323)
O6: at (-3.013, -0.749, -2.149)
O7: at (-0.974, 0.017, -1.680)
C8: at (-0.447, 0.943, -0.841)
O9: at (-1.035, 1.466, 0.059)
C10: at (0.973, 1.239, -1.257)
O11: at (1.474, 2.356, -0.554)
C12: at (1.861, 2.102, 0.722)
C13: at (2.220, 3.371, 1.425)
O14: at (1.895, 0.995, 1.188)
H15: at (0.873, -2.163, 1.467)
H16: at (-0.232, -0.741, 1.873)
H17: at (-0.636, -2.944, -1.594)
H18: at (-1.451, -3.951, -0.413)
H19: at (0.296, -3.695, -0.294)
H20: at (-3.035, -1.912, 0.088)
H21: at (-2.295, -0.458, 0.780)
H22: at (0.996, 1.491, -2.314)
H23: at (1.573, 0.348, -1.078)
H24: at (1.304, 3.926, 1.622)
H25: at (2.715, 3.138, 2.360)
H26: at (2.855, 3.987, 0.794)

**CN(/C=C/F)CCl**

C1: at (0.767, -0.772, 0.897)
N2: at (0.284, 0.424, 0.240)
C3: at (-1.058, 0.427, -0.149)
C4: at (-1.938, -0.532, 0.129)
F5: at (-3.228, -0.368, -0.227)
C6: at (1.178, 1.030, -0.660)
Cl7: at (1.516, 0.032, -2.171)
H8: at (0.697, -1.651, 0.249)
H9: at (0.185, -0.945, 1.800)
H10: at (1.808, -0.624, 1.175)
H11: at (-1.386, 1.304, -0.689)
H12: at (-1.754, -1.462, 0.641)
H13: at (2.150, 1.169, -0.203)
H14: at (0.777, 1.967, -1.032)

**C=C[C@@H](C#N)OC/C=C/Cl**

C1: at (-0.466, -2.627, -1.146)
C2: at (-0.852, -1.355, -1.183)
C3: at (-1.286, -0.541, 0.006)
C4: at (-1.227, -1.325, 1.260)
N5: at (-1.158, -1.937, 2.237)
O6: at (-0.566, 0.667, 0.128)
C7: at (0.817, 0.491, 0.389)
C8: at (1.484, 1.822, 0.462)
C9: at (0.845, 2.972, 0.292)
Cl10: at (1.656, 4.494, 0.381)
H11: at (-0.432, -3.183, -0.218)
H12: at (-0.181, -3.143, -2.051)
H13: at (-0.881, -0.807, -2.117)
H14: at (-2.322, -0.229, -0.131)
H15: at (0.954, -0.045, 1.335)
H16: at (1.280, -0.113, -0.399)
H17: at (2.547, 1.815, 0.665)
H18: at (-0.211, 3.045, 0.090)